**Isomers, calculated (isolated molecules, 298.15 K)**

C12H17NO2 (±0.011 eV)

isomer: relative enthalpy (eV)
CO/C=C/N(C)Cc1ccc(OC)cc1: 0.000
CO/C=C\N(C)Cc1ccc(OC)cc1: 0.042

C13H18FN3O2 (±0.013 eV)

N#C[C@@]12C[C@@H](CN)C[C@@](F)(C(=O)OC3CNC3)[C@@H]1C2: 0.000
N#C[C@@]12C[C@H](CN)C[C@@](F)(C(=O)OC3CNC3)[C@@H]1C2: 0.017
N#C[C@@]12C[C@@H](CN)C[C@](F)(C(=O)OC3CNC3)[C@@H]1C2: 0.030

C8H10O3 (±0.02 eV)

O=C1C[C@@H](C2CCC2)C(=O)O1: 0.000
O=C(O)/C=C(/C1CC1)[C@@H]1CO1: 1.961
COC(=O)/C=C(\C=O)C1CC1: 1.496
O=C(O)/C(=C/[C@@H]1CO1)C1CC1: 2.039
COC(=O)/C(=C\C=O)C1CC1: 1.536

C22H34O (±0.014 eV)

C[C@@H]1CCC[C@@H]1C#C[C@H]1CC[C@@H]2C[C@H]3CCCC[C@H]3CO[C@@H]2C1: 0.102
C[C@@H]1CCC[C@@H]1C#C[C@@H]1CC[C@H]2C[C@@H]3CCCC[C@@H]3CO[C@H]2C1: 0.212
C[C@@H]1CCC[C@@H]1C#C[C@H]1CC[C@H]2C[C@H]3CCCC[C@H]3CO[C@H]2C1: 0.263
C[C@@H]1CCC[C@@H]1C#C[C@@H]1CC[C@H]2C[C@@H]3CCCC[C@H]3CO[C@@H]2C1: 0.000

C17H27BrClN3O2 (±0.015 eV)

C[C@@H]1[C@@H]([C@@H](C)C[C@@H](C(=O)O[C@@H](C)CN)c2cc[nH]n2)CC[C@@]1(Cl)Br: 0.000
C[C@@H]1[C@H]([C@@H](C)C[C@H](C(=O)O[C@@H](C)CN)c2cc[nH]n2)CC[C@@]1(Cl)Br: 0.105
C[C@@H](CN)OC(=O)[C@H](C[C@H](C)[C@H]1CC[C@@](Cl)(Br)[C@H]1C)c1cc[nH]n1: 0.198
C[C@@H]1[C@@H]([C@@H](C)C[C@H](C(=O)O[C@@H](C)CN)c2cc[nH]n2)CC[C@]1(Cl)Br: 0.017

C9H11NO2S (±0.01 eV)

O=C1N[C@@H](c2cccs2)[C@@H]1CCO: 0.000
O=C1N[C@@H](c2cccs2)[C@H]1CCO: 0.020

C8H12N2O3 (±0.01 eV)

CC(=O)[C@@H]1C(=O)NC(=O)[C@@H]1N(C)C: 0.164
CC(=O)[C@@H]1C(=O)NC(=O)[C@H]1N(C)C: 0.000

C18H15N5O (±0.015 eV)

N#Cc1cccc(NC[C@@]23CC[C@@H](C#Cc4nccnn4)[C@@H]2O3)c1: 0.000
N#Cc1cccc(NC[C@@]23CC[C@H](C#Cc4nccnn4)[C@@H]2O3)c1: 0.148